# Electron affinities of radicals, calculated (isolated molecules, 298.15 K, machine-learned potential, ±0.4 kcal/mol)

{"radical": "O=C(Br)[CH]O", "anion": "O=C(Br)[CH-]O", "electron_affinity_kcal_per_mol": 49.7}
{"radical": "[O]CCC(=O)Br", "anion": "O=C(Br)CC[O-]", "electron_affinity_kcal_per_mol": 58.7}
{"radical": "O=C(Br)[CH]Oc1ccccc1", "anion": "O=C(Br)[CH-]Oc1ccccc1", "electron_affinity_kcal_per_mol": 61.1}
{"radical": "O=C(Br)[CH]F", "anion": "O=C(Br)[CH-]F", "electron_affinity_kcal_per_mol": 62.8}
{"radical": "O=C(Br)[CH]CCO", "anion": "O=C(Br)[CH-]CCO", "electron_affinity_kcal_per_mol": 66.7}
{"radical": "O=C(Br)[CH]Br", "anion": "O=C(Br)[CH-]Br", "electron_affinity_kcal_per_mol": 69.7}
{"radical": "O=C(Br)[CH]CF", "anion": "O=C(Br)[CH-]CF", "electron_affinity_kcal_per_mol": 71.8}
{"radical": "[O]CC(=O)Br", "anion": "O=C(Br)C[O-]", "electron_affinity_kcal_per_mol": 72.7}
{"radical": "O=C(Br)[CH]c1ccc(C(F)(F)F)cc1", "anion": "O=C(Br)[CH-]c1ccc(C(F)(F)F)cc1", "electron_affinity_kcal_per_mol": 73.9}
{"radical": "O=C(Br)[CH]C(F)(F)F", "anion": "O=C(Br)[CH-]C(F)(F)F", "electron_affinity_kcal_per_mol": 84.1}